Bond dissociation enthalpy by substituent (calculated, gas phase, 298.15 K, ±0.03 eV):

substituent,molecule,product,bond dissociation enthalpy (eV)
oxiranyl,CN(CC1CO1)C(=O)Cc1ccc(C#N)cc1,C[N]C(=O)Cc1ccc(C#N)cc1 + [CH2]C1CO1,3.841
bromo,CN(CBr)C(=O)Cc1ccc(C#N)cc1,C[N]C(=O)Cc1ccc(C#N)cc1 + [CH2]Br,3.973
cyano,CN(CC#N)C(=O)Cc1ccc(C#N)cc1,C[N]C(=O)Cc1ccc(C#N)cc1 + [CH2]C#N,3.462
propynyl,CC#CCN(C)C(=O)Cc1ccc(C#N)cc1,[CH2]C#CC + C[N]C(=O)Cc1ccc(C#N)cc1,3.390
methylthio,CSCN(C)C(=O)Cc1ccc(C#N)cc1,[CH2]SC + C[N]C(=O)Cc1ccc(C#N)cc1,3.646
H,CN(C)C(=O)Cc1ccc(C#N)cc1,[CH3] + C[N]C(=O)Cc1ccc(C#N)cc1,3.844
dimethylphosphino,CN(CP(C)C)C(=O)Cc1ccc(C#N)cc1,C[N]C(=O)Cc1ccc(C#N)cc1 + [CH2]P(C)C,3.674